**Reaction enthalpies from bond strengths (computed, isolated molecules, 298.15 K, bond dissociation enthalpies in kJ/mol, ±1.9 kJ/mol)**

COC(=O)CC[SiH3] + O (water) -> COC(=O)CC(O)[SiH3] + [H][H] (hydrogen)
Broken: C-H in COC(=O)CC[SiH3] 405.7, O-H in O (water) 496.4
Formed: C-O in COC(=O)CC(O)[SiH3] 374.8, H-H in [H][H] (hydrogen) 435.4
ΔH = 902.1 - 810.2 = 91.9 kJ/mol

COCCC#N + OO (hydrogen peroxide) -> COC(O)CC#N + O (water)
Broken: C-H in COCCC#N 401.3, O-O in OO (hydrogen peroxide) 209.5
Formed: C-O in COC(O)CC#N 416.9, H-O in O (water) 496.4
ΔH = 610.8 - 913.3 = -302.5 kJ/mol